Calculated deprotonation enthalpies of CC(=O)C1CC(N(C)C)CCC1=O (gas phase, 298.15 K, ±0.6 kcal/mol)

| ion formed | atom | deprotonation enthalpy (kcal/mol) |
| --- | --- | --- |
| CC(=O)[C-]1CC(N(C)C)CCC1=O | C | 339.2 |
| CC(=O)C1CC(N(C)C)C[CH-]C1=O | C | 355.6 |
| [CH2-]C(=O)C1CC(N(C)C)CCC1=O | C | 356.2 |